Conformers of CC#C[C@@H](O)/C=C\CF (calculated, gas phase, atoms numbered as in the SMILES, hydrogens last, machine-learned potential, ±0.004 eV):

| conformer | shape | relative energy (eV) |
| --- | --- | --- |
| 1 | C3-C4-O5-H14 56°; C3-C4-C6-C7 -180°; C6-C7-C8-F9 -144° | 0.000 |
| 2 | C3-C4-O5-H14 -40°; C3-C4-C6-C7 101°; C6-C7-C8-F9 134° | 0.005 |
| 3 | C3-C4-O5-H14 -42°; C3-C4-C6-C7 -118°; C6-C7-C8-F9 180° | 0.016 |
| 4 | C3-C4-O5-H14 -41°; C3-C4-C6-C7 -108°; C6-C7-C8-F9 172° | 0.017 |
| 5 | C3-C4-O5-H14 39°; C3-C4-C6-C7 109°; C6-C7-C8-F9 132° | 0.018 |